**Conformers, calculated (isolated molecules, atoms numbered as in the SMILES, hydrogens last, ±0.4 kJ/mol)**

C=C(CO/C=C/c1ccc(C#N)cc1)C1CCC1

conformer	shape	energy above the lowest (kJ/mol)
1	C1-C2-C3-O4 -127°; C2-C3-O4-C5 -177°; C3-O4-C5-C6 -2°; C5-C6-C7-C8 -20°; C1-C2-C15-C16 -120°	0.00
2	C1-C2-C3-O4 -142°; C2-C3-O4-C5 74°; C3-O4-C5-C6 -3°; C5-C6-C7-C8 159°; C1-C2-C15-C16 -119°	0.13
3	C1-C2-C3-O4 -122°; C2-C3-O4-C5 -178°; C3-O4-C5-C6 -1°; C5-C6-C7-C8 160°; C1-C2-C15-C16 4°	2.19
4	C1-C2-C3-O4 125°; C2-C3-O4-C5 -67°; C3-O4-C5-C6 -178°; C5-C6-C7-C8 -166°; C1-C2-C15-C16 -110°	3.33

C=C(CO/C=C\c1ccc(C#N)cc1)C1CCC1

conformer	shape	energy above the lowest (kJ/mol)
1	C1-C2-C3-O4 -134°; C2-C3-O4-C5 69°; C3-O4-C5-C6 -154°; C5-C6-C7-C8 -7°; C1-C2-C15-C16 -123°	0.00
2	C1-C2-C3-O4 -127°; C2-C3-O4-C5 70°; C3-O4-C5-C6 -171°; C5-C6-C7-C8 176°; C1-C2-C15-C16 0°	0.23
3	C1-C2-C3-O4 -125°; C2-C3-O4-C5 72°; C3-O4-C5-C6 -173°; C5-C6-C7-C8 0°; C1-C2-C15-C16 0°	0.33
4	C1-C2-C3-O4 7°; C2-C3-O4-C5 -168°; C3-O4-C5-C6 -171°; C5-C6-C7-C8 4°; C1-C2-C15-C16 11°	6.62
5	C1-C2-C3-O4 -122°; C2-C3-O4-C5 -168°; C3-O4-C5-C6 -175°; C5-C6-C7-C8 -173°; C1-C2-C15-C16 105°	8.08

C=COC(=O)Cc1cccs1

conformer	shape	energy above the lowest (kJ/mol)
1	C1-C2-O3-C4 -177°; C2-O3-C4-O5 -3°; O3-C4-C6-C7 -75°; C4-C6-C7-C8 -92°	0.00
2	C1-C2-O3-C4 180°; C2-O3-C4-O5 -3°; O3-C4-C6-C7 -79°; C4-C6-C7-C8 -90°	0.03
3	C1-C2-O3-C4 -176°; C2-O3-C4-O5 -2°; O3-C4-C6-C7 -71°; C4-C6-C7-C8 99°	0.67
4	C1-C2-O3-C4 -178°; C2-O3-C4-O5 1°; O3-C4-C6-C7 -176°; C4-C6-C7-C8 -104°	1.18
5	C1-C2-O3-C4 3°; C2-O3-C4-O5 -3°; O3-C4-C6-C7 -75°; C4-C6-C7-C8 -91°	12.79

CC(=O)[C@H](O)CCN

conformer	shape	energy above the lowest (kJ/mol)
1	C1-C2-C4-O5 179°; C2-C4-O5-H13 8°; C2-C4-C6-C7 71°; C4-C6-C7-N8 -60°; C6-C7-N8-H18 86°; hydrogen bond O5-H···O3 1.98 Å	0.00
2	C1-C2-C4-O5 -22°; C2-C4-O5-H13 -89°; C2-C4-C6-C7 64°; C4-C6-C7-N8 62°; C6-C7-N8-H18 72°; hydrogen bond O5-H···N8 1.92 Å	0.93
3	C1-C2-C4-O5 -27°; C2-C4-O5-H13 -63°; C2-C4-C6-C7 84°; C4-C6-C7-N8 -41°; C6-C7-N8-H18 -179°; hydrogen bond O5-H···N8 2.21 Å	4.08
4	C1-C2-C4-O5 180°; C2-C4-O5-H13 2°; C2-C4-C6-C7 -179°; C4-C6-C7-N8 180°; C6-C7-N8-H18 -176°; hydrogen bond O5-H···O3 1.97 Å	5.87

O/N=C/[C@H]1CCCCN1

conformer	shape	energy above the lowest (kJ/mol)
1	H10-O1-N2-C3 -180°; N2-C3-C4-C5 121°; C3 on C4 equatorial	0.00
2	H10-O1-N2-C3 -180°; N2-C3-C4-C5 0°; C3 on C4 equatorial	5.15
3	H10-O1-N2-C3 -179°; N2-C3-C4-C5 107°; C3 on C4 equatorial	9.60
4	H10-O1-N2-C3 180°; N2-C3-C4-C5 -67°; C3 on C4 equatorial	12.61

CC[P@](C)n1cnc(C(N)=O)n1

conformer	shape	energy above the lowest (kJ/mol)
1	C1-C2-P3-C4 169°; C2-P3-N5-C6 -128°; N7-C8-C9-N10 -1°; C8-C9-N10-H22 -180°	0.00
2	C1-C2-P3-C4 -75°; C2-P3-N5-C6 -128°; N7-C8-C9-N10 0°; C8-C9-N10-H22 0°	3.77
3	C1-C2-P3-C4 36°; C2-P3-N5-C6 -117°; N7-C8-C9-N10 -1°; C8-C9-N10-H22 1°	6.59
4	C1-C2-P3-C4 169°; C2-P3-N5-C6 -127°; N7-C8-C9-N10 179°; C8-C9-N10-H22 180°	8.10
5	C1-C2-P3-C4 -75°; C2-P3-N5-C6 -127°; N7-C8-C9-N10 179°; C8-C9-N10-H22 179°	11.87